## Conformers (calculated, isolated molecules, atoms numbered as in the SMILES, hydrogens last, ±0.4 kJ/mol)

### CO[C@@]1(CCCc2ccco2)OCCC[C@H]2CCCCCC[C@@H]21

conformer  shape                                                                                       energy above the lowest (kJ/mol)
1          C1-O2-C3-C4 -57°; O2-C3-C4-C5 174°; C3-C4-C5-C6 -162°; C4-C5-C6-C7 71°; C5-C6-C7-C8 10°     0.0
2          C1-O2-C3-C4 -56°; O2-C3-C4-C5 -50°; C3-C4-C5-C6 165°; C4-C5-C6-C7 -65°; C5-C6-C7-C8 114°    1.7
3          C1-O2-C3-C4 -65°; O2-C3-C4-C5 -37°; C3-C4-C5-C6 174°; C4-C5-C6-C7 177°; C5-C6-C7-C8 113°    3.2
4          C1-O2-C3-C4 -52°; O2-C3-C4-C5 -178°; C3-C4-C5-C6 -175°; C4-C5-C6-C7 64°; C5-C6-C7-C8 -115°  3.7
5          C1-O2-C3-C4 -56°; O2-C3-C4-C5 98°; C3-C4-C5-C6 176°; C4-C5-C6-C7 -69°; C5-C6-C7-C8 -21°     5.9

### C=Cc1nc(OC(C)=O)co1

conformer  shape                                                    energy above the lowest (kJ/mol)
1          C1-C2-C3-N4 -180°; N4-C5-O6-C7 -180°; C5-O6-C7-C8 -180°  0.0
2          C1-C2-C3-N4 0°; N4-C5-O6-C7 179°; C5-O6-C7-C8 -180°      1.8
3          C1-C2-C3-N4 -180°; N4-C5-O6-C7 -79°; C5-O6-C7-C8 174°    9.3
4          C1-C2-C3-N4 1°; N4-C5-O6-C7 -79°; C5-O6-C7-C8 174°       10.9
5          C1-C2-C3-N4 -179°; N4-C5-O6-C7 64°; C5-O6-C7-C8 7°       21.0

18
C=Cc1nc(OC(C)=O)co1 conformer 1, 0.0 kJ/mol
C -2.55 -2.42 -2.30
C -1.32 -2.34 -1.77
C -0.86 -1.22 -0.99
N 0.32 -1.08 -0.44
C 0.25 0.14 0.18
O 1.38 0.54 0.84
C 1.37 1.74 1.47
C 2.70 1.98 2.12
O 0.43 2.48 1.49
C -0.96 0.71 -0.01
O -1.69 -0.18 -0.77
H -2.84 -3.28 -2.88
H -3.26 -1.62 -2.18
H -0.60 -3.14 -1.89
H 2.68 2.94 2.62
H 3.48 1.96 1.37
H 2.90 1.18 2.84
H -1.43 1.62 0.29

18
C=Cc1nc(OC(C)=O)co1 conformer 2, 1.8 kJ/mol
C -0.37 -2.99 2.60
C 0.70 -2.25 2.29
C 0.65 -1.19 1.30
N -0.36 -0.78 0.59
C 0.16 0.23 -0.17
O -0.70 0.85 -1.02
C -0.25 1.88 -1.79
C -1.36 2.40 -2.64
O 0.88 2.28 -1.76
C 1.48 0.42 0.11
O 1.80 -0.51 1.06
H -1.32 -2.81 2.11
H -0.30 -3.77 3.34
H 1.66 -2.41 2.76
H -1.74 1.61 -3.28
H -1.00 3.23 -3.24
H -2.19 2.73 -2.01
H 2.25 1.07 -0.24

18
C=Cc1nc(OC(C)=O)co1 conformer 3, 9.3 kJ/mol
C 2.41 -3.29 -0.24
C 2.19 -2.01 -0.55
C 0.94 -1.33 -0.33
N 0.65 -0.09 -0.61
C -0.65 0.05 -0.20
O -1.33 1.22 -0.38
C -1.05 2.21 0.53
C -1.76 3.47 0.14
O -0.34 2.05 1.48
C -1.11 -1.11 0.32
O -0.09 -2.01 0.24
H 3.37 -3.75 -0.43
H 1.64 -3.89 0.21
H 2.96 -1.39 -1.01
H -1.36 3.82 -0.81
H -2.82 3.27 -0.00
H -1.61 4.22 0.90
H -2.04 -1.43 0.74

18
C=Cc1nc(OC(C)=O)co1 conformer 4, 10.9 kJ/mol
C 2.41 0.49 2.77
C 2.68 0.67 1.47
C 1.65 0.59 0.45
N 0.38 0.39 0.58
C -0.09 0.42 -0.70
O -1.42 0.30 -0.97
C -1.92 -0.99 -0.94
C -3.40 -0.96 -1.11
O -1.22 -1.95 -0.80
C 0.91 0.65 -1.57
O 2.05 0.76 -0.84
H 3.20 0.55 3.51
H 1.40 0.29 3.10
H 3.68 0.87 1.12
H -3.67 -0.40 -1.99
H -3.85 -0.46 -0.25
H -3.77 -1.98 -1.18
H 0.98 0.75 -2.64

### C=C(CO/C=C\[C@@H]1CO1)OC(C)=O

conformer  shape                                                                                         energy above the lowest (kJ/mol)
1          C1-C2-C3-O4 129°; C2-C3-O4-C5 100°; C3-O4-C5-C6 -142°; C5-C6-C7-C8 -160°; C1-C2-O10-C11 125°  0.0
2          C1-C2-C3-O4 12°; C2-C3-O4-C5 74°; C3-O4-C5-C6 -169°; C5-C6-C7-C8 -154°; C1-C2-O10-C11 -107°   3.0
3          C1-C2-C3-O4 127°; C2-C3-O4-C5 96°; C3-O4-C5-C6 -149°; C5-C6-C7-C8 -156°; C1-C2-O10-C11 -80°   5.4
4          C1-C2-C3-O4 124°; C2-C3-O4-C5 -72°; C3-O4-C5-C6 -157°; C5-C6-C7-C8 -150°; C1-C2-O10-C11 -83°  8.0

### CO[C@@H]1OCc2cc(C(=O)O)ccc2N1C(C)C

conformer  shape                                                                            energy above the lowest (kJ/mol)
1          C1-O2-C3-O4 -65°; C7-C8-C9-O10 0°; C8-C9-O11-H26 180°; C14-N15-C16-C17 166°      0.0
2          C1-O2-C3-O4 -67°; C7-C8-C9-O10 180°; C8-C9-O11-H26 -180°; C14-N15-C16-C17 -155°  2.6
3          C1-O2-C3-O4 -65°; C7-C8-C9-O10 0°; C8-C9-O11-H26 -180°; C14-N15-C16-C17 77°      7.3
4          C1-O2-C3-O4 -65°; C7-C8-C9-O10 -180°; C8-C9-O11-H26 180°; C14-N15-C16-C17 77°    7.6
5          C1-O2-C3-O4 -173°; C7-C8-C9-O10 -1°; C8-C9-O11-H26 180°; C14-N15-C16-C17 -151°   11.8

### COc1ccc([C@@H](C=O)CC2CC2)cc1

conformer  shape                                                                                           energy above the lowest (kJ/mol)
1          C1-O2-C3-C4 -1°; C5-C6-C7-C8 -59°; C6-C7-C8-O9 121°; C6-C7-C10-C11 62°; C7-C10-C11-C12 82°      0.0
2          C1-O2-C3-C4 179°; C5-C6-C7-C8 122°; C6-C7-C8-O9 113°; C6-C7-C10-C11 170°; C7-C10-C11-C12 -152°  1.2
3          C1-O2-C3-C4 0°; C5-C6-C7-C8 -55°; C6-C7-C8-O9 119°; C6-C7-C10-C11 64°; C7-C10-C11-C12 -157°     1.3
4          C1-O2-C3-C4 -179°; C5-C6-C7-C8 105°; C6-C7-C8-O9 -127°; C6-C7-C10-C11 60°; C7-C10-C11-C12 83°   5.0
5          C1-O2-C3-C4 180°; C5-C6-C7-C8 -86°; C6-C7-C8-O9 -123°; C6-C7-C10-C11 166°; C7-C10-C11-C12 -84°  6.1

### C=C/C=C(/C)C(=O)[N+](=O)[O-]

conformer  shape                                                energy above the lowest (kJ/mol)
1          C1-C2-C3-C4 -179°; C3-C4-C6-O7 0°; C4-C6-N8-O9 89°   0.0
2          C1-C2-C3-C4 45°; C3-C4-C6-O7 -144°; C4-C6-N8-O9 40°  13.7
3          C1-C2-C3-C4 46°; C3-C4-C6-O7 60°; C4-C6-N8-O9 32°    22.8

17
C=C/C=C(/C)C(=O)[N+](=O)[O-] conformer 1, 0.0 kJ/mol
C 2.41 0.36 -2.18
C 1.67 0.52 -1.07
C 0.46 -0.25 -0.88
C -0.42 -0.22 0.15
C -1.63 -1.11 0.18
C -0.21 0.69 1.28
O 0.65 1.49 1.50
N -1.31 0.58 2.33
O -1.13 -0.24 3.22
O -2.26 1.33 2.21
H 2.12 -0.34 -2.95
H 3.31 0.93 -2.34
H 1.96 1.22 -0.31
H 0.23 -0.95 -1.68
H -1.61 -1.77 1.04
H -2.55 -0.52 0.24
H -1.67 -1.71 -0.72

17
C=C/C=C(/C)C(=O)[N+](=O)[O-] conformer 2, 13.7 kJ/mol
C 0.77 0.83 2.01
C -0.49 0.55 1.68
C -1.00 0.61 0.31
C -0.40 0.13 -0.79
C -0.91 0.36 -2.18
C 0.87 -0.62 -0.73
O 1.76 -0.59 -1.52
N 0.99 -1.68 0.39
O -0.02 -2.33 0.61
O 2.08 -1.82 0.90
H 1.49 1.15 1.27
H 1.11 0.76 3.03
H -1.20 0.29 2.45
H -1.95 1.12 0.17
H -0.17 0.90 -2.77
H -1.10 -0.59 -2.68
H -1.83 0.94 -2.15

17
C=C/C=C(/C)C(=O)[N+](=O)[O-] conformer 3, 22.8 kJ/mol
C 0.50 -0.60 -2.34
C 0.90 -1.38 -1.33
C 1.04 -0.91 0.05
C 0.14 -0.18 0.72
C 0.37 0.38 2.10
C -1.21 0.07 0.15
O -2.06 -0.68 -0.16
N -1.53 1.60 0.02
O -0.57 2.32 -0.20
O -2.69 1.93 0.11
H 0.26 0.44 -2.18
H 0.41 -0.99 -3.34
H 1.20 -2.40 -1.53
H 1.96 -1.16 0.57
H -0.40 0.03 2.80
H 0.34 1.47 2.08
H 1.34 0.06 2.47